# Calculated bond strengths of OC1CCCC1 (isolated molecules, 298.15 K, ±1.8 kJ/mol)

bond: radicals formed | bond dissociation enthalpy (kJ/mol)
C-O: [OH] + [CH]1CCCC1 | 389
C-H: O[C]1CCCC1 + [H] | 392
C-H: OC1C[CH]CC1 + [H] | 404
C-H: OC1[CH]CCC1 + [H] | 406
O-H: [O]C1CCCC1 + [H] | 437